Vibrations, calculated (isolated molecules, harmonic):

**ONc1c(F)ccc2cccc(B(O)O)c12, C10H9BFNO3**

Vibrational wavenumbers, cm⁻¹: 48, 76, 106, 125, 169, 194, 204, 266, 275, 298, 308, 357, 389, 437, 482, 489, 520, 528, 534, 549, 555, 606, 627, 654, 690, 706, 729, 777, 789, 821, 844, 876, 931, 933, 969, 976, 993, 1016, 1046, 1057, 1092, 1124, 1163, 1199, 1233, 1244, 1276, 1345, 1361, 1369, 1399, 1408, 1436, 1471, 1510, 1518, 1550, 1633, 1637, 1674, 3167, 3179, 3186, 3200, 3215, 3522, 3657, 3837, 3895
Zero-point energy: 487.2 kJ/mol
Entropy at 298.15 K (vibrations below 60 cm^-1 counted as 60): 474.2 J/(mol K)
Rotational constants (GHz): 0.675, 0.573, 0.343

**ONc1cc(Br)nn1CNc1nnns1, C5H6BrN7OS**

Vibrational wavenumbers, cm⁻¹: 20, 43, 70, 118, 141, 148, 178, 214, 239, 262, 288, 318, 364, 413, 431, 497, 510, 544, 594, 656, 663, 667, 688, 712, 732, 763, 781, 803, 863, 941, 976, 1013, 1032, 1075, 1109, 1130, 1190, 1248, 1283, 1343, 1348, 1375, 1389, 1412, 1448, 1479, 1501, 1515, 1563, 1585, 1592, 3123, 3198, 3279, 3546, 3571, 3644
Zero-point energy: 368.6 kJ/mol
Entropy at 298.15 K (vibrations below 60 cm^-1 counted as 60): 492.7 J/(mol K)
Rotational constants (GHz): 1.065, 0.169, 0.156

**ONc1cc(C(F)(F)F)cc(B(O)O)c1O, C7H7BF3NO4**

Vibrational wavenumbers, cm⁻¹: 12, 39, 74, 99, 119, 136, 158, 204, 253, 282, 294, 317, 347, 369, 384, 419, 430, 466, 492, 529, 537, 554, 573, 575, 639, 650, 668, 691, 708, 775, 792, 822, 882, 887, 910, 978, 1004, 1038, 1057, 1118, 1174, 1189, 1216, 1264, 1272, 1322, 1341, 1377, 1393, 1426, 1452, 1470, 1511, 1530, 1652, 1678, 3187, 3224, 3530, 3666, 3824, 3858, 3895
Zero-point energy: 411.1 kJ/mol
Entropy at 298.15 K (vibrations below 60 cm^-1 counted as 60): 506.5 J/(mol K)
Rotational constants (GHz): 0.598, 0.402, 0.252

**ONc1cc([C@@H](O)c2nccnn2)cc2ccnnc12, C12H10N6O2**

Vibrational wavenumbers, cm⁻¹: 19, 32, 54, 93, 114, 141, 166, 181, 198, 231, 257, 301, 312, 337, 364, 373, 416, 424, 459, 477, 510, 519, 550, 575, 621, 641, 648, 680, 699, 737, 779, 818, 826, 831, 842, 865, 882, 896, 912, 942, 991, 1000, 1007, 1025, 1040, 1057, 1076, 1113, 1116, 1134, 1156, 1164, 1183, 1193, 1257, 1264, 1312, 1317, 1333, 1349, 1394, 1396, 1416, 1433, 1437, 1453, 1470, 1498, 1532, 1581, 1598, 1600, 1631, 1677, 3041, 3183, 3190, 3208, 3211, 3212, 3220, 3530, 3713, 3821
Zero-point energy: 581.7 kJ/mol
Entropy at 298.15 K (vibrations below 60 cm^-1 counted as 60): 530.5 J/(mol K)
Rotational constants (GHz): 0.583, 0.217, 0.183

**ONc1cc(CNc2ccccc2)cc2ncnnc12, C14H13N5O**

Vibrational wavenumbers, cm⁻¹: 14, 28, 48, 91, 105, 135, 163, 188, 212, 218, 256, 301, 309, 339, 370, 405, 414, 418, 457, 479, 513, 522, 536, 565, 601, 621, 636, 642, 680, 693, 704, 763, 783, 802, 822, 825, 830, 870, 888, 894, 946, 970, 974, 986, 993, 1004, 1012, 1039, 1049, 1064, 1103, 1124, 1132, 1163, 1171, 1174, 1202, 1257, 1268, 1292, 1302, 1341, 1353, 1363, 1373, 1400, 1413, 1442, 1460, 1468, 1488, 1489, 1521, 1530, 1548, 1550, 1618, 1639, 1657, 1670, 3042, 3087, 3163, 3183, 3190, 3191, 3202, 3205, 3212, 3224, 3541, 3625, 3815
Zero-point energy: 678.1 kJ/mol
Entropy at 298.15 K (vibrations below 60 cm^-1 counted as 60): 534.7 J/(mol K)
Rotational constants (GHz): 0.622, 0.206, 0.187

**ONc1cc(F)ccc1Cl, C6H5ClFNO**

Vibrational wavenumbers, cm⁻¹: 105, 124, 186, 224, 254, 335, 355, 379, 407, 457, 529, 559, 618, 666, 703, 740, 813, 836, 879, 950, 1006, 1045, 1084, 1134, 1191, 1261, 1315, 1316, 1398, 1463, 1482, 1530, 1644, 1658, 3211, 3230, 3243, 3525, 3821
Zero-point energy: 273.2 kJ/mol
Entropy at 298.15 K (vibrations below 60 cm^-1 counted as 60): 387.1 J/(mol K)
Rotational constants (GHz): 1.546, 0.920, 0.580